**Computed geometry of NC(=O)[C@@H]1CCC[C@H](C(F)(F)F)C1, C8H12F3NO (gas phase, Å, at the energy minimum)**

25
C8H12F3NO
H -2.365 1.158 -0.219
H 1.220 0.369 -1.023
H -1.345 -1.091 -0.295
H -0.810 1.884 -0.595
H -1.485 0.288 1.925
C 0.558 0.881 1.624
C -1.087 -0.188 -2.228
H 0.524 -1.262 1.467
N -1.937 -1.133 -2.710
C -1.288 1.049 -0.080
C -0.937 1.077 1.402
F 3.250 0.303 0.635
H 0.787 0.870 2.689
C -0.808 -0.246 -0.738
F 2.802 -0.669 2.504
O -0.586 0.658 -2.943
H -2.332 -1.840 -2.122
H 1.020 -1.379 -0.964
H -2.144 -1.134 -3.692
H -1.254 2.024 1.841
C 2.496 -0.649 1.199
C 0.692 -0.441 -0.516
H 1.108 1.713 1.178
F 2.899 -1.822 0.688
C 1.022 -0.421 0.974

Rotational constants (GHz): 1.370, 0.454, 0.394